Calculated conformers of CC(C)(c1ccc[nH]1)[C@H](O)C(F)F (gas phase, atoms numbered as in the SMILES, hydrogens last, ±0.1 kcal/mol)

| conformer | shape | relative energy (kcal/mol) |
| --- | --- | --- |
| 1 | C1-C2-C4-C5 -115°; C1-C2-C9-O10 -54°; C2-C9-O10-H25 -175°; C2-C9-C11-F12 168°; hydrogen bond N8-H···O10 2.20 Å | 0.00 |
| 2 | C1-C2-C4-C5 -9°; C1-C2-C9-O10 173°; C2-C9-O10-H25 -179°; C2-C9-C11-F12 167°; hydrogen bond N8-H···O10 2.13 Å | 2.12 |
| 3 | C1-C2-C4-C5 -35°; C1-C2-C9-O10 -72°; C2-C9-O10-H25 -178°; C2-C9-C11-F12 178° | 2.18 |
| 4 | C1-C2-C4-C5 -107°; C1-C2-C9-O10 -58°; C2-C9-O10-H25 -179°; C2-C9-C11-F12 68°; hydrogen bond N8-H···O10 2.16 Å | 2.27 |
| 5 | C1-C2-C4-C5 -14°; C1-C2-C9-O10 169°; C2-C9-O10-H25 -64°; C2-C9-C11-F12 -68°; hydrogen bond N8-H···O10 2.15 Å | 3.95 |